## Conformers, computed (gas phase, atoms numbered as in the SMILES, hydrogens last, from a machine-learned potential, ±0.004 eV)

### CC(=O)O[C@H](C[C@H]1CO1)N(C)C

conformer: shape | relative energy (eV)
1: C1-C2-O4-C5 173°; C2-O4-C5-C6 -99°; O4-C5-C6-C7 64°; C5-C6-C7-C8 -152°; O4-C5-N10-C11 -67° | 0.000
2: C1-C2-O4-C5 -177°; C2-O4-C5-C6 -131°; O4-C5-C6-C7 69°; C5-C6-C7-C8 92°; O4-C5-N10-C11 -67° | 0.028
3: C1-C2-O4-C5 180°; C2-O4-C5-C6 -89°; O4-C5-C6-C7 179°; C5-C6-C7-C8 105°; O4-C5-N10-C11 -70° | 0.039
4: C1-C2-O4-C5 -174°; C2-O4-C5-C6 -136°; O4-C5-C6-C7 83°; C5-C6-C7-C8 -14°; O4-C5-N10-C11 -68° | 0.041
5: C1-C2-O4-C5 -176°; C2-O4-C5-C6 -86°; O4-C5-C6-C7 176°; C5-C6-C7-C8 100°; O4-C5-N10-C11 -69° | 0.041

### CC(=O)O[C@H](C[C@@H]1CO1)c1ccc(N)cc1

1: C1-C2-O4-C5 -177°; C2-O4-C5-C6 -160°; O4-C5-C6-C7 63°; C5-C6-C7-C8 141°; O4-C5-C10-C11 56° | 0.000
2: C1-C2-O4-C5 171°; C2-O4-C5-C6 -71°; O4-C5-C6-C7 -51°; C5-C6-C7-C8 148°; O4-C5-C10-C11 -155° | 0.007
3: C1-C2-O4-C5 179°; C2-O4-C5-C6 -98°; O4-C5-C6-C7 63°; C5-C6-C7-C8 -95°; O4-C5-C10-C11 -131° | 0.025
4: C1-C2-O4-C5 -180°; C2-O4-C5-C6 -82°; O4-C5-C6-C7 176°; C5-C6-C7-C8 -90°; O4-C5-C10-C11 52° | 0.025
5: C1-C2-O4-C5 -177°; C2-O4-C5-C6 -157°; O4-C5-C6-C7 -62°; C5-C6-C7-C8 -93°; O4-C5-C10-C11 -154° | 0.031

### CC(=O)O[C@H](C[C@H]1CO1)c1cccs1

1: C1-C2-O4-C5 -176°; C2-O4-C5-C6 -158°; O4-C5-C6-C7 178°; C5-C6-C7-C8 -139°; O4-C5-C10-C11 -118° | 0.000
2: C1-C2-O4-C5 -176°; C2-O4-C5-C6 -156°; O4-C5-C6-C7 174°; C5-C6-C7-C8 96°; O4-C5-C10-C11 -122° | 0.022
3: C1-C2-O4-C5 -180°; C2-O4-C5-C6 -83°; O4-C5-C6-C7 -177°; C5-C6-C7-C8 -137°; O4-C5-C10-C11 -129° | 0.025
4: C1-C2-O4-C5 -179°; C2-O4-C5-C6 -84°; O4-C5-C6-C7 174°; C5-C6-C7-C8 92°; O4-C5-C10-C11 -127° | 0.033
5: C1-C2-O4-C5 -180°; C2-O4-C5-C6 -84°; O4-C5-C6-C7 -179°; C5-C6-C7-C8 -139°; O4-C5-C10-C11 55° | 0.073

### CC(=O)O[C@H](C[C@@H]1CO1)c1cccs1

1: C1-C2-O4-C5 -176°; C2-O4-C5-C6 -153°; O4-C5-C6-C7 63°; C5-C6-C7-C8 -97°; O4-C5-C10-C11 -103° | 0.000
2: C1-C2-O4-C5 179°; C2-O4-C5-C6 -83°; O4-C5-C6-C7 178°; C5-C6-C7-C8 -89°; O4-C5-C10-C11 -121° | 0.012
3: C1-C2-O4-C5 -175°; C2-O4-C5-C6 -156°; O4-C5-C6-C7 -61°; C5-C6-C7-C8 -95°; O4-C5-C10-C11 -152° | 0.029
4: C1-C2-O4-C5 -179°; C2-O4-C5-C6 -86°; O4-C5-C6-C7 -60°; C5-C6-C7-C8 -93°; O4-C5-C10-C11 -158° | 0.040
5: C1-C2-O4-C5 180°; C2-O4-C5-C6 -83°; O4-C5-C6-C7 175°; C5-C6-C7-C8 -87°; O4-C5-C10-C11 71° | 0.042

### CC(=O)O[C@H](CC=O)C(C)(C)C

1: C1-C2-O4-C5 179°; C2-O4-C5-C6 -94°; O4-C5-C6-C7 64°; C5-C6-C7-O8 -115°; O4-C5-C9-C10 62° | 0.000
2: C1-C2-O4-C5 -179°; C2-O4-C5-C6 -76°; O4-C5-C6-C7 143°; C5-C6-C7-O8 2°; O4-C5-C9-C10 56° | 0.042
3: C1-C2-O4-C5 -179°; C2-O4-C5-C6 -84°; O4-C5-C6-C7 -58°; C5-C6-C7-O8 -135°; O4-C5-C9-C10 57° | 0.051
4: C1-C2-O4-C5 177°; C2-O4-C5-C6 -68°; O4-C5-C6-C7 -39°; C5-C6-C7-O8 2°; O4-C5-C9-C10 -54° | 0.141
5: C1-C2-O4-C5 179°; C2-O4-C5-C6 45°; O4-C5-C6-C7 136°; C5-C6-C7-O8 -11°; O4-C5-C9-C10 -57° | 0.191

### CC(=O)O[C@H](CC=O)CC(=O)O

1: C1-C2-O4-C5 174°; C2-O4-C5-C6 -154°; O4-C5-C6-C7 67°; C5-C6-C7-O8 7°; O4-C5-C9-C10 -174° | 0.000
2: C1-C2-O4-C5 180°; C2-O4-C5-C6 -78°; O4-C5-C6-C7 176°; C5-C6-C7-O8 1°; O4-C5-C9-C10 61° | 0.006
3: C1-C2-O4-C5 178°; C2-O4-C5-C6 -155°; O4-C5-C6-C7 68°; C5-C6-C7-O8 9°; O4-C5-C9-C10 55° | 0.025
4: C1-C2-O4-C5 176°; C2-O4-C5-C6 -90°; O4-C5-C6-C7 65°; C5-C6-C7-O8 -116°; O4-C5-C9-C10 -171° | 0.026
5: C1-C2-O4-C5 -172°; C2-O4-C5-C6 -162°; O4-C5-C6-C7 171°; C5-C6-C7-O8 -2°; O4-C5-C9-C10 47° | 0.035